Reaction enthalpies from bond strengths (calculated, gas phase, 298.15 K, bond dissociation enthalpies in kJ/mol, ±2 kJ/mol):

C#CCC(F)CC(C)C + ClCl (chlorine) -> C#CCC(F)CCl + CC(C)Cl
Broken: C-C in C#CCC(F)CC(C)C 372.0, Cl-Cl in ClCl (chlorine) 242.0
Formed: C-Cl in C#CCC(F)CCl 352.0, C-Cl in CC(C)Cl 356.8
ΔH = 614.0 - 708.8 = -94.8 kJ/mol